**Calculated conformers (gas phase, atoms numbered as in the SMILES, hydrogens last, ±0.1 kcal/mol)**

**C=CCc1cc(S(C)(=O)=O)no1**

conformer: shape, relative energy (kcal/mol)
- 1: C1-C2-C3-C4 116°; C2-C3-C4-C5 -17°; C5-C6-S7-C8 -175°, 0.00
- 2: C1-C2-C3-C4 122°; C2-C3-C4-C5 -109°; C5-C6-S7-C8 172°, 0.48
- 3: C1-C2-C3-C4 -1°; C2-C3-C4-C5 102°; C5-C6-S7-C8 -164°, 0.53

**C=C[C@@H]1Nc2nc[nH]c2C[C@@H]1OC(F)(F)F**

- 1: C1-C2-C3-N4 1°; C10-C11-O12-C13 69°; C11-O12-C13-F14 -75°, 0.00
- 2: C1-C2-C3-N4 -128°; C10-C11-O12-C13 108°; C11-O12-C13-F14 63°, 0.01
- 3: C1-C2-C3-N4 -121°; C10-C11-O12-C13 102°; C11-O12-C13-F14 -178°, 0.60
- 4: C1-C2-C3-N4 13°; C10-C11-O12-C13 103°; C11-O12-C13-F14 61°, 1.04

**C=C[C@@H]1Nc2nc[nH]c2C[C@H]1OC(F)(F)F**

- 1: C1-C2-C3-N4 -120°; C10-C11-O12-C13 -105°; C11-O12-C13-F14 178°, 0.00
- 2: C1-C2-C3-N4 12°; C10-C11-O12-C13 -98°; C11-O12-C13-F14 178°, 0.15
- 3: C1-C2-C3-N4 3°; C10-C11-O12-C13 -131°; C11-O12-C13-F14 -58°, 1.23
- 4: C1-C2-C3-N4 -130°; C10-C11-O12-C13 -105°; C11-O12-C13-F14 -63°, 1.37
- 5: C1-C2-C3-N4 -130°; C10-C11-O12-C13 -132°; C11-O12-C13-F14 -177°, 1.38

**C[C@@H]1CCN[C@@H]([N+](=O)[O-])[C@@]1(O)Br**

- 1: N5-C6-N7-O8 -18°; C6-C10-O11-H23 50°; C1 on C2 axial; N7 on C6 equatorial; O11 on C10 equatorial; Br12 on C10 axial; hydrogen bond O11-H···O9 1.91 Å, 0.00
- 2: N5-C6-N7-O8 68°; C6-C10-O11-H23 -177°; C1 on C2 equatorial; N7 on C6 axial; O11 on C10 axial; Br12 on C10 equatorial, 1.26
- 3: N5-C6-N7-O8 36°; C6-C10-O11-H23 -180°; C1 on C2 axial; N7 on C6 equatorial; O11 on C10 equatorial; Br12 on C10 axial, 3.41
- 4: N5-C6-N7-O8 -7°; C6-C10-O11-H23 52°; hydrogen bond O11-H···O9 2.11 Å, 4.05